Proton affinities, calculated (isolated molecules, 298.15 K, ±0.5 kcal/mol):

CSc1cnc(N)cn1:

ion formed: atom, proton affinity (kcal/mol)
CSc1cnc(N)c[nH+]1: N, 219.2
CSc1c[nH+]c(N)cn1: N, 217.5
CSc1cnc([NH3+])cn1: N, 205.8
C[SH+]c1cnc(N)cn1: S, 203.5

CSc1cnc(S)cn1:

CSc1cnc(S)c[nH+]1: N, 213.0
CSc1c[nH+]c(S)cn1: N, 212.6
C[SH+]c1cnc(S)cn1: S, 195.3
CSc1cnc([SH2+])cn1: S, 186.5